Computed conformers (isolated molecules, atoms numbered as in the SMILES, hydrogens last, machine-learned potential, ±0.004 eV):

C[C@H](c1csc(NC(=O)c2cocn2)n1)c1cnn(CC=O)n1:

conformer: shape | ΔE (eV)
- 1: C1-C2-C3-C4 122°; S5-C6-N7-C8 0°; C6-N7-C8-O9 0°; N7-C8-C10-C11 179°; C1-C2-C16-C17 67° | 0.000
- 2: C1-C2-C3-C4 122°; S5-C6-N7-C8 0°; C6-N7-C8-O9 0°; N7-C8-C10-C11 180°; C1-C2-C16-C17 77° | 0.000
- 3: C1-C2-C3-C4 -120°; S5-C6-N7-C8 0°; C6-N7-C8-O9 0°; N7-C8-C10-C11 -180°; C1-C2-C16-C17 46° | 0.021
- 4: C1-C2-C3-C4 -110°; S5-C6-N7-C8 0°; C6-N7-C8-O9 0°; N7-C8-C10-C11 -180°; C1-C2-C16-C17 -137° | 0.025
- 5: C1-C2-C3-C4 -7°; S5-C6-N7-C8 -1°; C6-N7-C8-O9 1°; N7-C8-C10-C11 -179°; C1-C2-C16-C17 -149° | 0.031

CCCC(=O)/N=C\C=O:

- 1: C1-C2-C3-C4 70°; C2-C3-C4-O5 12°; C3-C4-N6-C7 -106°; N6-C7-C8-O9 180° | 0.000
- 2: C1-C2-C3-C4 -177°; C2-C3-C4-O5 83°; C3-C4-N6-C7 -116°; N6-C7-C8-O9 -179° | 0.034
- 3: C1-C2-C3-C4 -177°; C2-C3-C4-O5 76°; C3-C4-N6-C7 -102°; N6-C7-C8-O9 16° | 0.078

O=C(/C=C/Cc1ccccc1)OCC(F)F:

- 1: O1-C2-C3-C4 -1°; C3-C4-C5-C6 120°; C4-C5-C6-C7 -65°; O1-C2-O12-C13 -1°; C2-O12-C13-C14 80° | 0.000
- 2: O1-C2-C3-C4 -3°; C3-C4-C5-C6 -2°; C4-C5-C6-C7 89°; O1-C2-O12-C13 -1°; C2-O12-C13-C14 175° | 0.001
- 3: O1-C2-C3-C4 1°; C3-C4-C5-C6 121°; C4-C5-C6-C7 -80°; O1-C2-O12-C13 -2°; C2-O12-C13-C14 80° | 0.003
- 4: O1-C2-C3-C4 -1°; C3-C4-C5-C6 119°; C4-C5-C6-C7 94°; O1-C2-O12-C13 2°; C2-O12-C13-C14 -80° | 0.005
- 5: O1-C2-C3-C4 -179°; C3-C4-C5-C6 119°; C4-C5-C6-C7 -68°; O1-C2-O12-C13 -1°; C2-O12-C13-C14 80° | 0.017

O=C(/C=C\Cc1ccccc1)OCC(F)F:

- 1: O1-C2-C3-C4 10°; C3-C4-C5-C6 -106°; C4-C5-C6-C7 -92°; O1-C2-O12-C13 2°; C2-O12-C13-C14 -79° | 0.000
- 2: O1-C2-C3-C4 12°; C3-C4-C5-C6 -108°; C4-C5-C6-C7 81°; O1-C2-O12-C13 1°; C2-O12-C13-C14 -81° | 0.000
- 3: O1-C2-C3-C4 10°; C3-C4-C5-C6 -108°; C4-C5-C6-C7 -101°; O1-C2-O12-C13 -3°; C2-O12-C13-C14 80° | 0.002
- 4: O1-C2-C3-C4 11°; C3-C4-C5-C6 -108°; C4-C5-C6-C7 -95°; O1-C2-O12-C13 -2°; C2-O12-C13-C14 179° | 0.018

C(=C\Oc1ccccc1)/Cc1ccccc1:

- 1: C1-C2-O3-C4 150°; C2-O3-C4-C5 159°; C2-C1-C10-C11 5°; C1-C10-C11-C12 -88° | 0.000
- 2: C1-C2-O3-C4 0°; C2-O3-C4-C5 -87°; C2-C1-C10-C11 -117°; C1-C10-C11-C12 -122° | 0.038
- 3: C1-C2-O3-C4 0°; C2-O3-C4-C5 95°; C2-C1-C10-C11 -116°; C1-C10-C11-C12 -123° | 0.039
- 4: C1-C2-O3-C4 -1°; C2-O3-C4-C5 91°; C2-C1-C10-C11 -121°; C1-C10-C11-C12 75° | 0.045
- 5: C1-C2-O3-C4 -1°; C2-O3-C4-C5 -88°; C2-C1-C10-C11 1°; C1-C10-C11-C12 -90° | 0.050

COc1c(/C=C(/C=O)C(C)=O)cccc1C(=O)O:

- 1: C1-O2-C3-C4 80°; C3-C4-C5-C6 -138°; C5-C6-C7-O8 -179°; C5-C6-C9-C10 -130°; C14-C15-C16-O17 -8° | 0.000
- 2: C1-O2-C3-C4 -78°; C3-C4-C5-C6 150°; C5-C6-C7-O8 13°; C5-C6-C9-C10 -56°; C14-C15-C16-O17 10° | 0.034
- 3: C1-O2-C3-C4 -87°; C3-C4-C5-C6 149°; C5-C6-C7-O8 -180°; C5-C6-C9-C10 126°; C14-C15-C16-O17 151° | 0.038
- 4: C1-O2-C3-C4 -83°; C3-C4-C5-C6 -33°; C5-C6-C7-O8 6°; C5-C6-C9-C10 -52°; C14-C15-C16-O17 -23° | 0.041
- 5: C1-O2-C3-C4 -85°; C3-C4-C5-C6 149°; C5-C6-C7-O8 11°; C5-C6-C9-C10 -55°; C14-C15-C16-O17 148° | 0.073